## Reaction thermochemistry, computed (gas phase, 298.15 K, from a machine-learned potential, ±3 kJ/mol)

reaction	heat of reaction (kJ/mol)
COC(=O)CC(=S)OC + methane (C) → methyl acetate (COC(C)=O) + COC(C)=S	-2.1
COC(=O)CC(=S)OC + methane (C) → CCC(=S)OC + methyl formate (COC=O)	28.9